Isomers (calculated, gas phase, 298.15 K)

C13H14O (±0.2 kcal/mol):

{"isomer": "C#C[C@H]1CC[C@H](Oc2ccccc2)C1", "relative_enthalpy_kcal_per_mol": 0.0}
{"isomer": "C#C[C@H]1CC[C@@H](Oc2ccccc2)C1", "relative_enthalpy_kcal_per_mol": 0.4}

C12H15N3O2 (±0.7 kcal/mol):

{"isomer": "Cc1ncc(C(N)=O)cc1/N=C/[C@@H]1C[C@H](O)C1", "relative_enthalpy_kcal_per_mol": 0.0}
{"isomer": "CC(C)[C@H](Nc1onnc1O)c1ccccc1", "relative_enthalpy_kcal_per_mol": 29.5}
{"isomer": "CC(C)[C@](N)(C#N)Cc1ccc([N+](=O)[O-])cc1", "relative_enthalpy_kcal_per_mol": 45.9}

C10H15NO (±0.5 kcal/mol):

{"isomer": "CC(C)CNc1cccc(O)c1", "relative_enthalpy_kcal_per_mol": 0.0}
{"isomer": "CC(C)c1cccc(NCO)c1", "relative_enthalpy_kcal_per_mol": 0.5}
{"isomer": "CC(C)COc1cccc(N)c1", "relative_enthalpy_kcal_per_mol": 2.6}
{"isomer": "CC(C)c1cccc(OCN)c1", "relative_enthalpy_kcal_per_mol": 3.9}
{"isomer": "CCc1cccc(NCCO)c1", "relative_enthalpy_kcal_per_mol": 5.1}
{"isomer": "NCc1cccc(CCCO)c1", "relative_enthalpy_kcal_per_mol": 5.3}
{"isomer": "CCCNc1cccc(CO)c1", "relative_enthalpy_kcal_per_mol": 6.5}
{"isomer": "CCc1cccc(OCCN)c1", "relative_enthalpy_kcal_per_mol": 9.1}
{"isomer": "CCCOc1cccc(CN)c1", "relative_enthalpy_kcal_per_mol": 9.8}
{"isomer": "CCc1cccc(NCOC)c1", "relative_enthalpy_kcal_per_mol": 11.8}
{"isomer": "CCCNc1cccc(OC)c1", "relative_enthalpy_kcal_per_mol": 12.9}
{"isomer": "COCCc1cccc(CN)c1", "relative_enthalpy_kcal_per_mol": 15.1}

C9H15NO2 (±0.2 kcal/mol):

{"isomer": "CC(=O)C/C=C\\C(=O)CN(C)C", "relative_enthalpy_kcal_per_mol": 0.0}
{"isomer": "CC(=O)C/C=C/C(=O)CN(C)C", "relative_enthalpy_kcal_per_mol": 0.1}